# Calculated bond lengths and angles (gas phase, atoms numbered as in the SMILES, hydrogens last)

## O=C(Nc1cccc2ccccc12)[C@@H]1CC[C@@H]2CNCC[C@@H]2C1

bond	length (Å)
O1=C2	1.217
C2-N3	1.371
N3-C4	1.405
C4:C5	1.377
C5:C6	1.410
C6:C7	1.367
C7:C8	1.416
C8:C9	1.416
C9:C10	1.370
C10:C11	1.409
C11:C12	1.372
C12:C13	1.419
C2-C14	1.517
C14-C15	1.530
C15-C16	1.525
C16-C17	1.528
C17-C18	1.526
C18-N19	1.460
N19-C20	1.459
C20-C21	1.521
C21-C22	1.530
C22-C23	1.529
C13:C4	1.433
C23-C14	1.529
C13:C8	1.421
C22-C17	1.536

angle	value (degrees)
O1-C2-N3	124.2
O1-C2-C14	121.5
N3-C2-C14	114.4
C2-N3-C4	128.8
N3-C4-C5	122.2
N3-C4-C13	117.4
C5-C4-C13	120.3
C4-C5-C6	120.2
C5-C6-C7	121.2
C6-C7-C8	120.0
C7-C8-C9	120.8
C7-C8-C13	119.9
C9-C8-C13	119.3
C8-C9-C10	121.2

## O=C(Nc1cccc2ccccc12)[C@@H]1CC[C@H]2CNCC[C@@H]2C1

bond	length (Å)
O1=C2	1.216
C2-N3	1.372
N3-C4	1.404
C4:C5	1.377
C5:C6	1.410
C6:C7	1.367
C7:C8	1.416
C8:C9	1.416
C9:C10	1.370
C10:C11	1.409
C11:C12	1.373
C12:C13	1.419
C2-C14	1.518
C14-C15	1.527
C15-C16	1.524
C16-C17	1.523
C17-C18	1.520
C18-N19	1.457
N19-C20	1.458
C20-C21	1.520
C21-C22	1.524
C22-C23	1.523
C13:C4	1.433
C23-C14	1.534
C13:C8	1.421
C22-C17	1.529

angle	value (degrees)
O1-C2-N3	124.1
O1-C2-C14	121.9
N3-C2-C14	114.0
C2-N3-C4	128.7
N3-C4-C5	122.3
N3-C4-C13	117.4
C5-C4-C13	120.3
C4-C5-C6	120.2
C5-C6-C7	121.2
C6-C7-C8	120.0
C7-C8-C9	120.8
C7-C8-C13	119.9
C9-C8-C13	119.3
C8-C9-C10	121.2

## O=C(Nc1cccc2ccccc12)[C@@H]1CC[C@H]2CNCC[C@H]2C1

bond	length (Å)
O1=C2	1.218
C2-N3	1.372
N3-C4	1.420
C4:C5	1.372
C5:C6	1.411
C6:C7	1.370
C7:C8	1.417
C8:C9	1.417
C9:C10	1.370
C10:C11	1.412
C11:C12	1.372
C12:C13	1.417
C2-C14	1.513
C14-C15	1.532
C15-C16	1.524
C16-C17	1.528
C17-C18	1.525
C18-N19	1.458
N19-C20	1.458
C20-C21	1.520
C21-C22	1.530
C22-C23	1.527
C13:C4	1.426
C23-C14	1.529
C13:C8	1.420
C22-C17	1.536

angle	value (degrees)
O1-C2-N3	120.5
O1-C2-C14	122.2
N3-C2-C14	117.3
C2-N3-C4	126.9
N3-C4-C5	119.9
N3-C4-C13	119.7
C5-C4-C13	120.4
C4-C5-C6	120.7
C5-C6-C7	120.2
C6-C7-C8	120.6
C7-C8-C9	121.4
C7-C8-C13	119.5
C9-C8-C13	119.0
C8-C9-C10	120.8

## O=C(Nc1cccc2ccccc12)c1ccccc1

bond	length (Å)
O1=C2	1.216
C2-N3	1.370
N3-C4	1.403
C4:C5	1.377
C5:C6	1.410
C6:C7	1.368
C7:C8	1.416
C8:C9	1.417
C9:C10	1.370
C10:C11	1.409
C11:C12	1.372
C12:C13	1.419
C2-C14	1.498
C14:C15	1.395
C15:C16	1.391
C16:C17	1.390
C17:C18	1.392
C18:C19	1.388
C13:C4	1.432
C19:C14	1.394
C13:C8	1.421

angle	value (degrees)
O1-C2-N3	124.4
O1-C2-C14	121.6
N3-C2-C14	114.0
C2-N3-C4	128.3
N3-C4-C5	122.2
N3-C4-C13	117.4
C5-C4-C13	120.4
C4-C5-C6	120.1
C5-C6-C7	121.2
C6-C7-C8	120.0
C7-C8-C9	120.8
C7-C8-C13	119.9
C9-C8-C13	119.3
C8-C9-C10	121.2

## O=C(Nc1cccc2ccccc12)c1ncon1

bond	length (Å)
O1=C2	1.211
C2-N3	1.360
N3-C4	1.403
C4:C5	1.377
C5:C6	1.410
C6:C7	1.367
C7:C8	1.416
C8:C9	1.416
C9:C10	1.370
C10:C11	1.409
C11:C12	1.372
C12:C13	1.419
C2-C14	1.499
C14:N15	1.380
N15:C16	1.290
C16:O17	1.330
O17:N18	1.397
C13:C4	1.432
N18:C14	1.303
C13:C8	1.420

angle	value (degrees)
O1-C2-N3	127.5
O1-C2-C14	121.9
N3-C2-C14	110.7
C2-N3-C4	128.3
N3-C4-C5	122.2
N3-C4-C13	117.2
C5-C4-C13	120.6
C4-C5-C6	120.0
C5-C6-C7	121.1
C6-C7-C8	120.1
C7-C8-C9	120.8
C7-C8-C13	119.9
C9-C8-C13	119.3
C8-C9-C10	121.2